Computed vibrations of C#CC/C=C/C(C)=O, C7H8O (gas phase, harmonic)

Frequencies (harmonic, cm-1): 46, 100, 120, 141, 195, 204, 323, 334, 395, 559, 584, 648, 650, 661, 780, 869, 933, 961, 970, 1016, 1047, 1057, 1199, 1241, 1302, 1334, 1371, 1398, 1464, 1473, 1484, 1691, 1760, 2182, 3034, 3041, 3066, 3110, 3167, 3169, 3179, 3465
Zero-point energy: 333 kJ/mol
Entropy at 298.15 K (vibrations below 60 cm^-1 counted as 60): 392.0 J/(mol K)
Rotational constants (GHz): 4.462, 1.008, 0.831